Calculated reaction thermochemistry (gas phase, 298.15 K, ±0.7 kcal/mol):

{"reaction": "CC(C)c1ccnc(CO)n1 + C (methane) → CC (ethane) + CCc1ccnc(CO)n1", "heat_of_reaction_kcal_per_mol": 4.3, "delta_g_kcal_per_mol": 3.1}
{"reaction": "CC(C)c1ccnc(CO)n1 + ClCl (chlorine) → CC(C)c1nc(CO)ncc1Cl + Cl (hydrogen chloride)", "heat_of_reaction_kcal_per_mol": -27.1, "delta_g_kcal_per_mol": -26.6}
{"reaction": "CC(C)c1ccnc(CO)n1 → CC(C)c1ccnc(C=O)n1 + [H][H] (hydrogen)", "heat_of_reaction_kcal_per_mol": 22.7, "delta_g_kcal_per_mol": 13.9}
{"reaction": "CC(C)c1ccnc(CO)n1 + ClCl (chlorine) → CC(C)c1cc(Cl)nc(CO)n1 + Cl (hydrogen chloride)", "heat_of_reaction_kcal_per_mol": -30.9, "delta_g_kcal_per_mol": -30.3}
{"reaction": "CC(C)c1ccnc(CO)n1 + ClCl (chlorine) → CC(CCl)c1ccnc(CO)n1 + Cl (hydrogen chloride)", "heat_of_reaction_kcal_per_mol": -28.8, "delta_g_kcal_per_mol": -28.0}
{"reaction": "CC(C)c1ccnc(CO)n1 + O[N+](=O)[O-] (nitric acid) → CC(C)c1nc(CO)ncc1[N+](=O)[O-] + O (water)", "heat_of_reaction_kcal_per_mol": -23.9, "delta_g_kcal_per_mol": -22.3}
{"reaction": "CC(C)c1ccnc(CO)n1 + O[N+](=O)[O-] (nitric acid) → CC(C)c1cc([N+](=O)[O-])nc(CO)n1 + O (water)", "heat_of_reaction_kcal_per_mol": -26.7, "delta_g_kcal_per_mol": -25.4}